## Calculated bond lengths and angles (gas phase, atoms numbered as in the SMILES, hydrogens last)

### CC(=O)CCC(=O)C[S@@](C)=O

bond,length (Å)
C1-C2,1.504
C2=O3,1.212
C2-C4,1.515
C4-C5,1.512
C5-C6,1.504
C6=O7,1.213
C6-C8,1.511
C8-S9,1.827
S9-C10,1.793
S9=O11,1.483

angle,value (degrees)
C1-C2-O3,122.1
C1-C2-C4,116.4
O3-C2-C4,121.5
C2-C4-C5,112.0
C4-C5-C6,111.8
C5-C6-O7,122.9
C5-C6-C8,116.6
O7-C6-C8,120.4
C6-C8-S9,111.4
C8-S9-C10,97.7
C8-S9-O11,107.3
C10-S9-O11,106.8

### CC(=O)CCC(=O)Cc1ccc(Cl)cc1

bond,length (Å)
C1-C2,1.504
C2=O3,1.213
C2-C4,1.514
C4-C5,1.514
C5-C6,1.516
C6=O7,1.211
C6-C8,1.516
C8-C9,1.506
C9:C10,1.396
C10:C11,1.388
C11:C12,1.389
C12-Cl13,1.731
C12:C14,1.387
C14:C15,1.391
C15:C9,1.393

angle,value (degrees)
C1-C2-O3,122.1
C1-C2-C4,116.7
O3-C2-C4,121.2
C2-C4-C5,111.3
C4-C5-C6,111.0
C5-C6-O7,121.3
C5-C6-C8,117.0
O7-C6-C8,121.7
C6-C8-C9,111.6
C8-C9-C10,119.8
C8-C9-C15,121.6
C10-C9-C15,118.6
C9-C10-C11,121.1
C10-C11-C12,119.1

### CC(=O)CCC(=O)Cc1ccc(F)cc1

bond,length (Å)
C1-C2,1.504
C2=O3,1.213
C2-C4,1.514
C4-C5,1.514
C5-C6,1.516
C6=O7,1.211
C6-C8,1.515
C8-C9,1.506
C9:C10,1.393
C10:C11,1.391
C11:C12,1.382
C12-F13,1.343
C12:C14,1.384
C14:C15,1.389
C15:C9,1.396

angle,value (degrees)
C1-C2-O3,122.1
C1-C2-C4,116.6
O3-C2-C4,121.3
C2-C4-C5,111.4
C4-C5-C6,110.9
C5-C6-O7,121.2
C5-C6-C8,117.2
O7-C6-C8,121.6
C6-C8-C9,112.5
C8-C9-C10,121.4
C8-C9-C15,119.9
C10-C9-C15,118.6
C9-C10-C11,121.2
C10-C11-C12,118.4

### CC(=O)CCC(=O)Cc1ccco1

bond,length (Å)
C1-C2,1.504
C2=O3,1.212
C2-C4,1.515
C4-C5,1.513
C5-C6,1.513
C6=O7,1.210
C6-C8,1.520
C8-C9,1.483
C9:C10,1.357
C10:C11,1.433
C11:C12,1.354
C12:O13,1.361
O13:C9,1.365

angle,value (degrees)
C1-C2-O3,122.2
C1-C2-C4,116.4
O3-C2-C4,121.4
C2-C4-C5,111.7
C4-C5-C6,111.2
C5-C6-O7,122.0
C5-C6-C8,117.0
O7-C6-C8,121.0
C6-C8-C9,113.6
C8-C9-C10,134.0
C8-C9-O13,116.0
C10-C9-O13,110.0
C9-C10-C11,106.5
C10-C11-C12,106.0